Electron affinities of radicals, computed (gas phase, 298.15 K, ±1.9 kJ/mol)

radical	anion	electron affinity (kJ/mol)
C=C(C)C=CC(=C)[NH]	C=C(C)C=CC(=C)[NH-]	146.0